**Bonds broken and formed, calculated (gas phase, 298.15 K, bond dissociation enthalpies in kJ/mol, ±2 kJ/mol)**

CC(=O)c1cccc(C(=O)CCl)c1 + hydrogen chloride (Cl) -> O=C(CCl)c1cccc(C(=O)CCl)c1 + hydrogen ([H][H]): ΔH 83 kJ/mol
  broken: C-H in CC(=O)c1cccc(C(=O)CCl)c1 404, Cl-H in hydrogen chloride (Cl) 431
  formed: C-Cl in O=C(CCl)c1cccc(C(=O)CCl)c1 317, H-H in hydrogen ([H][H]) 435

O=C(OCC(F)F)c1nncc2nn[nH]c12 + chloromethane (CCl) -> methane (C) + O=C(OCC(F)F)c1nnc(Cl)c2nn[nH]c12: ΔH -15 kJ/mol
  broken: H-C in O=C(OCC(F)F)c1nncc2nn[nH]c12 461, C-Cl in chloromethane (CCl) 350
  formed: H-C in methane (C) 438, C-Cl in O=C(OCC(F)F)c1nnc(Cl)c2nn[nH]c12 388

CC(=O)OCC(=O)C(=O)O + hydrogen bromide (Br) -> O=C(O)Br + CC(=O)OCC=O: ΔH 40 kJ/mol
  broken: C-C in CC(=O)OCC(=O)C(=O)O 338, Br-H in hydrogen bromide (Br) 365
  formed: C-Br in O=C(O)Br 288, C-H in CC(=O)OCC=O 375